Electron affinities of radicals, computed (gas phase, 298.15 K, ±0.5 kcal/mol):

radical: anion; electron affinity (kcal/mol)
- CC(C)(C)CCC[CH]C(=O)O: CC(C)(C)CCC[CH-]C(=O)O; 39.7
- CC(C)(C)CCCCC([O])=O: CC(C)(C)CCCCC(=O)[O-]; 78.4